# Computed isomers (gas phase, 298.15 K)

## C9H18N2O3S (±3 kJ/mol)

isomer                                         ΔH relative to the lowest isomer listed (kJ/mol)
CS[C@@H]1CCC[C@](N(C)C)([N+](=O)[O-])[C@@H]1O  150
CCN1CCCC[C@@](S)(NOC(=O)O)C1                   0

## C8H13Cl (±0.8 kJ/mol)

isomer                     ΔH relative to the lowest isomer listed (kJ/mol)
C=C(C)[C@@H]1CC[C@@H]1CCl  4
C=C(C)[C@@H]1CC[C@H]1CCl   0

## C16H17F3N2 (±1.3 kJ/mol)

isomer                                          ΔH relative to the lowest isomer listed (kJ/mol)
C#C[C@@H]1CCC[C@@](/N=C\c2ccncc2C)(C(F)(F)F)C1  42
C#C[C@@H]1CCC[C@](/N=C\c2ccncc2C)(C(F)(F)F)C1   34
C#C[C@@H]1CCC[C@@](/N=C/c2ccncc2C)(C(F)(F)F)C1  10
C#C[C@@H]1CCC[C@](/N=C/c2ccncc2C)(C(F)(F)F)C1   0